## Calculated conformers (isolated molecules, atoms numbered as in the SMILES, hydrogens last, ±0.4 kJ/mol)

### CN(C)[C@@H]1N[C@H]1c1ccccc1

conformer  shape                                ΔE (kJ/mol)
1          C1-N2-C4-N5 -82°; N5-C6-C7-C8 -166°  0.00
2          C1-N2-C4-N5 -77°; N5-C6-C7-C8 123°   10.57
3          C1-N2-C4-N5 49°; N5-C6-C7-C8 127°    13.64
4          C1-N2-C4-N5 53°; N5-C6-C7-C8 13°     13.97
5          C1-N2-C4-N5 164°; N5-C6-C7-C8 -56°   16.15

### CN(C)[C@@H]1N[C@@H]1c1ccco1

conformer  shape                               ΔE (kJ/mol)
1          C1-N2-C4-N5 155°; N5-C6-C7-C8 -4°   0.00
2          C1-N2-C4-N5 155°; N5-C6-C7-C8 -41°  0.20
3          C1-N2-C4-N5 33°; N5-C6-C7-C8 28°    9.66
4          C1-N2-C4-N5 29°; N5-C6-C7-C8 -153°  16.87

### CN(C)[C@@H]1N[C@H]1c1ccco1

conformer  shape                                ΔE (kJ/mol)
1          C1-N2-C4-N5 -76°; N5-C6-C7-C8 -144°  0.00
2          C1-N2-C4-N5 155°; N5-C6-C7-C8 -2°    0.38
3          C1-N2-C4-N5 155°; N5-C6-C7-C8 -135°  4.02
4          C1-N2-C4-N5 155°; N5-C6-C7-C8 87°    6.27

### COC(=O)[C@@H]1N[C@@H]1C#N

conformer  shape                              ΔE (kJ/mol)
1          C1-O2-C3-O4 1°; O2-C3-C5-N6 -169°  0.00
2          C1-O2-C3-O4 -6°; O2-C3-C5-N6 11°   4.25
3          C1-O2-C3-O4 -3°; O2-C3-C5-N6 21°   15.83

### COC(=O)[C@@H]1N[C@H]1C#N

conformer  shape                                                                ΔE (kJ/mol)
1          C1-O2-C3-O4 1°; O2-C3-C5-N6 -158°                                    0.00
2          C1-O2-C3-O4 -1°; O2-C3-C5-N6 24°                                     8.63
3          C1-O2-C3-O4 0°; O2-C3-C5-N6 -136°                                    11.11
4          C1-O2-C3-O4 2°; O2-C3-C5-N6 44°                                      13.15
5          C1-O2-C3-O4 175°; O2-C3-C5-N6 -170°; hydrogen bond N6-H···O4 2.25 Å  31.32

### COC(=O)[C@@H]1N[C@@H]1C(C)(C)C

conformer  shape                                                 ΔE (kJ/mol)
1          C1-O2-C3-O4 -1°; O2-C3-C5-N6 178°; N6-C7-C8-C9 -39°   0.00
2          C1-O2-C3-O4 -3°; O2-C3-C5-N6 -26°; N6-C7-C8-C9 -39°   1.72
3          C1-O2-C3-O4 0°; O2-C3-C5-N6 156°; N6-C7-C8-C9 -164°   3.26
4          C1-O2-C3-O4 180°; O2-C3-C5-N6 176°; N6-C7-C8-C9 -42°  26.37